**Calculated bond strengths (isolated molecules, 298.15 K, some bonds left out, ±0.6 kcal/mol)**

**CC(C)(C)COC(=O)C(N)C(C)(C)C**

bond	radicals formed	bond dissociation enthalpy (kcal/mol)
C-C	[CH3] (methyl radical) + C[C](C)COC(=O)C(N)C(C)(C)C	88.3
C-C	C[C](C)C (tert-butyl radical) + [CH2]OC(=O)C(N)C(C)(C)C	88.0
C-O	CC(C)(C)C[O] + CC(C)(C)C(N)[C]=O	99.0
C-C	CC(C)(C)CO[C]=O + CC(C)(C)[CH]N	86.5
C-N	CC(C)(C)[CH]C(=O)OCC(C)(C)C + [NH2] (amino radical)	81.1
C-C	CC(C)(C)COC(=O)[CH]N + C[C](C)C (tert-butyl radical)	67.8
C-C	C[C](C)C(N)C(=O)OCC(C)(C)C + [CH3] (methyl radical)	86.8
C-H	[CH2]C(C)(C)COC(=O)C(N)C(C)(C)C + [H] (hydrogen atom)	102.7
C-H	CC(C)(C)[CH]OC(=O)C(N)C(C)(C)C + [H] (hydrogen atom)	98.8
C-H	CC(C)(C)COC(=O)[C](N)C(C)(C)C + [H] (hydrogen atom)	81.8
N-H	CC(C)(C)COC(=O)C([NH])C(C)(C)C + [H] (hydrogen atom)	100.8
C-H	[CH2]C(C)(C)C(N)C(=O)OCC(C)(C)C + [H] (hydrogen atom)	102.2

**CSC(COc1ccccc1)OC(C)=O**

bond	radicals formed	bond dissociation enthalpy (kcal/mol)
C-S	[CH3] (methyl radical) + CC(=O)OC([S])COc1ccccc1	74.6
C-S	C[S] + CC(=O)O[CH]COc1ccccc1	71.8
C-C	CS[CH]OC(C)=O + [CH2]Oc1ccccc1	82.8
C-O	[CH2]C(OC(C)=O)SC + [O]c1ccccc1 (phenoxy radical)	66.0
C-O	CSC(C[O])OC(C)=O + [c]1ccccc1 (phenyl radical)	101.6
C-O	CS[CH]COc1ccccc1 + CC([O])=O	81.9
C-O	CSC([O])COc1ccccc1 + C[C]=O (acetyl radical)	95.4
C-C	CSC(COc1ccccc1)O[C]=O + [CH3] (methyl radical)	94.5
C-H	[CH2]SC(COc1ccccc1)OC(C)=O + [H] (hydrogen atom)	95.5
C-H	CS[C](COc1ccccc1)OC(C)=O + [H] (hydrogen atom)	95.6
C-H	CSC([CH]Oc1ccccc1)OC(C)=O + [H] (hydrogen atom)	96.4
C-H	CSC(COc1[c]cccc1)OC(C)=O + [H] (hydrogen atom)	112.6
C-H	CSC(COc1c[c]ccc1)OC(C)=O + [H] (hydrogen atom)	112.5
C-H	CSC(COc1cc[c]cc1)OC(C)=O + [H] (hydrogen atom)	113.7
C-H	[CH2]C(=O)OC(COc1ccccc1)SC + [H] (hydrogen atom)	98.7

**NC(=O)CNc1cccc(F)c1**

bond	radicals formed	bond dissociation enthalpy (kcal/mol)
C-N	[NH2] (amino radical) + O=[C]CNc1cccc(F)c1	100.8
C-C	N[C]=O + [CH2]Nc1cccc(F)c1	79.8
C-N	[CH2]C(N)=O + [NH]c1cccc(F)c1	72.1
C-N	[NH]CC(N)=O + Fc1c[c]ccc1	100.4
C-F	NC(=O)CNc1c[c]ccc1 + [F] (fluorine atom)	126.6
N-H	[NH]C(=O)CNc1cccc(F)c1 + [H] (hydrogen atom)	114.1
C-H	NC(=O)[CH]Nc1cccc(F)c1 + [H] (hydrogen atom)	81.2
N-H	NC(=O)C[N]c1cccc(F)c1 + [H] (hydrogen atom)	88.3
C-H	NC(=O)CNc1[c]ccc(F)c1 + [H] (hydrogen atom)	114.2
C-H	NC(=O)CNc1c[c]cc(F)c1 + [H] (hydrogen atom)	113.0
C-H	NC(=O)CNc1cc[c]c(F)c1 + [H] (hydrogen atom)	116.2
C-H	NC(=O)CNc1[c]c(F)ccc1 + [H] (hydrogen atom)	115.9

**CN=Cc1cccs1**

bond	radicals formed	bond dissociation enthalpy (kcal/mol)
C-N	[CH3] (methyl radical) + [N]=Cc1cccs1	77.2
C-C	[CH]=NC + [c]1cccs1	111.4
C-H	[CH2]N=Cc1cccs1 + [H] (hydrogen atom)	83.2
C-H	CN=[C]c1cccs1 + [H] (hydrogen atom)	97.2
C-H	CN=Cc1[c]ccs1 + [H] (hydrogen atom)	115.7
C-H	CN=Cc1c[c]cs1 + [H] (hydrogen atom)	115.6
C-H	CN=Cc1cc[c]s1 + [H] (hydrogen atom)	117.3